Computed bond dissociation enthalpies (gas phase, 298.15 K, some bonds left out, from a machine-learned potential, ±0.6 kcal/mol):

**C=CC(C#CC)OCC=CCC(C)=O**

bond  radicals formed                   bond dissociation enthalpy (kcal/mol)
C-C   [C]#CC(C=C)OCC=CCC(C)=O + [CH3]   124.3
C-H   [CH]=CC(C#CC)OCC=CCC(C)=O + [H]   111.8
C-H   C=[C]C(C#CC)OCC=CCC(C)=O + [H]    110.6
C-H   C=CC(C#CC)OC[C]=CCC(C)=O + [H]    109.2
C-H   C=CC(C#CC)OCC=[C]CC(C)=O + [H]    107.8
C-C   C=C[CH]OCC=CCC(C)=O + [C]#CC      104.1
C-C   [CH2]OC(C#CC)C=C + [CH]=CCC(C)=O  98.8
C-H   [CH2]C(=O)CC=CCOC(C#CC)C=C + [H]  96.5
C-C   [CH]=CCOC(C#CC)C=C + [CH2]C(C)=O  95.8
C-H   [CH2]C#CC(C=C)OCC=CCC(C)=O + [H]  90.5
C-C   [CH]=C + CC#C[CH]OCC=CCC(C)=O     86.8
C-C   C=CC(C#CC)OCC=CC[C]=O + [CH3]     84.8
C-H   C=CC(C#CC)O[CH]C=CCC(C)=O + [H]   82.0
C-H   C=CC(C#CC)OCC=C[CH]C(C)=O + [H]   81.0
C-O   C=CC([O])C#CC + [CH2]C=CCC(C)=O   73.1
C-C   [CH2]C=CCOC(C#CC)C=C + C[C]=O     69.8
C-O   C=C[CH]C#CC + CC(=O)CC=CC[O]      63.6

**C=C(C)CC(O)C(O)[Si](C)(C)C**

bond  radicals formed                       bond dissociation enthalpy (kcal/mol)
C-H   [CH]=C(C)CC(O)C(O)[Si](C)(C)C + [H]   112.1
O-H   C=C(C)CC([O])C(O)[Si](C)(C)C + [H]    107.1
C-H   [CH2][Si](C)(C)C(O)C(O)CC(=C)C + [H]  101.0
C-C   C=[C]C + [CH2]C(O)C(O)[Si](C)(C)C     100.2
C-C   C=[C]CC(O)C(O)[Si](C)(C)C + [CH3]     99.4
C-O   C=C(C)C[CH]C(O)[Si](C)(C)C + [OH]     95.4
O-H   C=C(C)CC(O)C([O])[Si](C)(C)C + [H]    94.8
C-Si  C=C(C)CC(O)C(O)[Si](C)C + [CH3]       93.3
C-H   C=C(C)C[C](O)C(O)[Si](C)(C)C + [H]    93.3
C-H   C=C(C)[CH]C(O)C(O)[Si](C)(C)C + [H]   89.4
C-H   C=C(C)CC(O)[C](O)[Si](C)(C)C + [H]    89.2
C-O   C=C(C)CC(O)[CH][Si](C)(C)C + [OH]     89.2
C-H   [CH2]C(=C)CC(O)C(O)[Si](C)(C)C + [H]  88.8
C-Si  C=C(C)CC(O)[CH]O + C[Si](C)C          84.0
C-C   C=C(C)C[CH]O + C[Si](C)(C)[CH]O       78.9
C-C   [CH2]C(=C)C + C[Si](C)(C)C(O)[CH]O    72.3

**O=CC1CCCC(O)N1**

bond  radicals formed          bond dissociation enthalpy (kcal/mol)
O-H   [O]C1CCCC(C=O)N1 + [H]   106.0
C-H   O=CC1CC[CH]C(O)N1 + [H]  101.7
C-H   O=CC1[CH]CCC(O)N1 + [H]  100.6
C-H   O=CC1C[CH]CC(O)N1 + [H]  100.0
N-H   O=CC1CCCC(O)[N]1 + [H]   96.1
C-O   O=CC1CCC[CH]N1 + [OH]    94.9
C-H   O=CC1CCC[C](O)N1 + [H]   94.1
C-H   O=[C]C1CCCC(O)N1 + [H]   89.2
C-C   [CH]=O + OC1CCC[CH]N1    76.4

**C#Cc1cccc(Cl)n1**

bond  radicals formed          bond dissociation enthalpy (kcal/mol)
C-H   [C]#Cc1cccc(Cl)n1 + [H]  133.8
C-C   [C]#C + Clc1ccc[c]n1     133.7
C-H   C#Cc1[c]ccc(Cl)n1 + [H]  114.9
C-H   C#Cc1cc[c]c(Cl)n1 + [H]  114.9
C-H   C#Cc1c[c]cc(Cl)n1 + [H]  112.9
C-Cl  C#Cc1ccc[c]n1 + [Cl]     92.5

**NCCOC(=O)C(O)Cc1ccccc1**

bond  radicals formed                    bond dissociation enthalpy (kcal/mol)
C-H   NCCOC(=O)C(O)Cc1[c]cccc1 + [H]     112.5
C-H   NCCOC(=O)C(O)Cc1c[c]ccc1 + [H]     112.5
C-H   NCCOC(=O)C(O)Cc1cc[c]cc1 + [H]     112.1
O-H   NCCOC(=O)C([O])Cc1ccccc1 + [H]     108.4
C-C   [CH2]C(O)C(=O)OCCN + [c]1ccccc1    105.0
C-O   NCC[O] + O=[C]C(O)Cc1ccccc1        102.2
N-H   [NH]CCOC(=O)C(O)Cc1ccccc1 + [H]    101.4
C-H   NC[CH]OC(=O)C(O)Cc1ccccc1 + [H]    98.9
C-O   [CH2]CN + [O]C(=O)C(O)Cc1ccccc1    92.9
C-O   NCCOC(=O)[CH]Cc1ccccc1 + [OH]      91.4
C-C   NCCO[C]=O + O[CH]Cc1ccccc1         90.6
C-H   NCCOC(=O)C(O)[CH]c1ccccc1 + [H]    90.2
C-H   N[CH]COC(=O)C(O)Cc1ccccc1 + [H]    88.1
C-N   [NH2] + [CH2]COC(=O)C(O)Cc1ccccc1  86.9
C-H   NCCOC(=O)[C](O)Cc1ccccc1 + [H]     84.3
C-C   [CH2]N + [CH2]OC(=O)C(O)Cc1ccccc1  83.7
C-C   NCCOC(=O)[CH]O + [CH2]c1ccccc1     65.0

**O=C(O)Cc1cccc(COc2ccccc2)c1**

bond  radicals formed                       bond dissociation enthalpy (kcal/mol)
C-H   O=C(O)Cc1cccc(COc2cc[c]cc2)c1 + [H]   113.5
C-H   O=C(O)Cc1cc[c]c(COc2ccccc2)c1 + [H]   113.2
C-H   O=C(O)Cc1[c]ccc(COc2ccccc2)c1 + [H]   113.0
C-H   O=C(O)Cc1[c]c(COc2ccccc2)ccc1 + [H]   112.8
C-H   O=C(O)Cc1c[c]cc(COc2ccccc2)c1 + [H]   112.7
C-H   O=C(O)Cc1cccc(COc2c[c]ccc2)c1 + [H]   112.6
C-H   O=C(O)Cc1cccc(COc2[c]cccc2)c1 + [H]   112.2
O-H   [O]C(=O)Cc1cccc(COc2ccccc2)c1 + [H]   109.1
C-O   O=[C]Cc1cccc(COc2ccccc2)c1 + [OH]     108.9
C-O   [O]Cc1cccc(CC(=O)O)c1 + [c]1ccccc1    102.4
C-C   O=C(O)Cc1c[c]ccc1 + [CH2]Oc1ccccc1    100.9
C-C   [CH2]C(=O)O + [c]1cccc(COc2ccccc2)c1  98.4
C-H   O=C(O)Cc1cccc([CH]Oc2ccccc2)c1 + [H]  85.0
C-H   O=C(O)[CH]c1cccc(COc2ccccc2)c1 + [H]  84.0
C-C   O=[C]O + [CH2]c1cccc(COc2ccccc2)c1    79.9
C-O   [CH2]c1cccc(CC(=O)O)c1 + [O]c1ccccc1  54.7

**O=C(Cc1cccs1)NCc1ccco1**

bond  radicals formed                   bond dissociation enthalpy (kcal/mol)
C-H   O=C(Cc1cccs1)NCc1[c]cco1 + [H]    120.6
C-H   O=C(Cc1cccs1)NCc1c[c]co1 + [H]    119.8
C-H   O=C(Cc1cccs1)NCc1cc[c]o1 + [H]    119.7
C-H   O=C(Cc1cc[c]s1)NCc1ccco1 + [H]    117.7
C-H   O=C(Cc1c[c]cs1)NCc1ccco1 + [H]    115.5
C-H   O=C(Cc1[c]ccs1)NCc1ccco1 + [H]    115.5
N-H   O=C(Cc1cccs1)[N]Cc1ccco1 + [H]    108.7
C-C   [CH2]C(=O)NCc1ccco1 + [c]1cccs1   105.2
C-C   [CH2]NC(=O)Cc1cccs1 + [c]1ccco1   104.9
C-N   O=[C]Cc1cccs1 + [NH]Cc1ccco1      99.8
C-H   O=C([CH]c1cccs1)NCc1ccco1 + [H]   85.6
C-N   [NH]C(=O)Cc1cccs1 + [CH2]c1ccco1  81.5
C-H   O=C(Cc1cccs1)N[CH]c1ccco1 + [H]   79.5
C-C   O=[C]NCc1ccco1 + [CH2]c1cccs1     74.0